Conformers of CN[C@H]1OC[C@@H](O)[C@@H](C(C)(C)C)CC1(P(C)C)P(C)C, computed (gas phase, atoms numbered as in the SMILES, hydrogens last, from a machine-learned potential, ±0.1 kcal/mol)

| conformer | shape | ΔE (kcal/mol) |
| --- | --- | --- |
| 1 | C1-N2-C3-O4 65°; C5-C6-O7-H29 55°; C6-C8-C9-C10 -159°; C13-C14-P15-C16 61°; C13-C14-P18-C19 143°; hydrogen bond O7-H···N2 1.83 Å | 0.00 |
| 2 | C1-N2-C3-O4 76°; C5-C6-O7-H29 40°; C6-C8-C9-C10 -43°; C13-C14-P15-C16 -38°; C13-C14-P18-C19 -68° | 0.04 |
| 3 | C1-N2-C3-O4 71°; C5-C6-O7-H29 39°; C6-C8-C9-C10 77°; C13-C14-P15-C16 -44°; C13-C14-P18-C19 -30° | 0.80 |
| 4 | C1-N2-C3-O4 -47°; C5-C6-O7-H29 -44°; C6-C8-C9-C10 -160°; C13-C14-P15-C16 -42°; C13-C14-P18-C19 -88° | 4.94 |